**Bonds broken and formed, computed (isolated molecules, 298.15 K, bond dissociation enthalpies in kJ/mol, from a machine-learned potential, ±2 kJ/mol)**

CSc1c[nH]c2cc(Br)ccc12 + chlorine (ClCl) → hydrogen chloride (Cl) + CSc1c[nH]c2c(Cl)c(Br)ccc12; broken H-C in CSc1c[nH]c2cc(Br)ccc12 479.9, Cl-Cl in chlorine (ClCl) 242.0; formed H-Cl in hydrogen chloride (Cl) 431.1, C-Cl in CSc1c[nH]c2c(Cl)c(Br)ccc12 409.9; ΔH 721.9 - 841.0 = -119.1 kJ/mol

[N-]=[N+]=NCCF + ammonia (N) → NCF + methyl azide (CN=[N+]=[N-]); broken C-C in [N-]=[N+]=NCCF 347.6, N-H in ammonia (N) 448.6; formed C-N in NCF 401.0, C-H in methyl azide (CN=[N+]=[N-]) 384.4; ΔH 796.2 - 785.4 = 10.8 kJ/mol